Computed proton affinities (gas phase, 298.15 K, machine-learned potential, ±0.5 kcal/mol)

COP(=O)(OC)OC(C)CC(C)=O:

ion formed	atom	proton affinity (kcal/mol)
COP(=[OH+])(OC)OC(C)CC(C)=O	O	226.8

CC(=O)OCOc1ccccc1:

ion formed	atom	proton affinity (kcal/mol)
CC(=[OH+])OCOc1ccccc1	O	201.5
CC(=O)OC[OH+]c1ccccc1	O	194.3
CC(=O)[OH+]COc1ccccc1	O	181.5

COc1nncn1C#CO:

ion formed	atom	proton affinity (kcal/mol)
COc1n[nH+]cn1C#CO	N	223.6
COc1[nH+]ncn1C#CO	N	221.7
C[OH+]c1nncn1C#CO	O	169.0
COc1nncn1C#C[OH2+]	O	150.4